Bonds broken and formed, calculated (gas phase, 298.15 K, bond dissociation enthalpies in kJ/mol, ±2 kJ/mol)

CC(C)C(CO)CO + OO → CC(O)C(CO)CO + CO
Broken: C-C in CC(C)C(CO)CO 364.2, O-O in OO 209.5
Formed: C-O in CC(O)C(CO)CO 401.2, C-O in CO 384.1
ΔH = 573.7 - 785.3 = -211.6 kJ/mol

CS(=O)C(CO)CO + O → CS(=O)C(O)CO + CO
Broken: C-C in CS(=O)C(CO)CO 359.4, O-H in O 496.4
Formed: C-O in CS(=O)C(O)CO 406.3, C-H in CO 401.6
ΔH = 855.8 - 807.9 = 47.9 kJ/mol

OCC(CO)C(F)F + N → NCO + OCCC(F)F
Broken: C-C in OCC(CO)C(F)F 370.2, N-H in N 448.6
Formed: C-N in NCO 368.7, C-H in OCCC(F)F 430.4
ΔH = 818.8 - 799.1 = 19.7 kJ/mol

OCC(CO)CO + C → CC(O)C(CO)CO + [H][H]
Broken: C-H in OCC(CO)CO 385.5, C-H in C 438.0
Formed: C-C in CC(O)C(CO)CO 349.9, H-H in [H][H] 435.4
ΔH = 823.5 - 785.3 = 38.2 kJ/mol

C#CCC(Cl)CO + BrBr → C#CCC(Cl)C(O)Br + Br
Broken: C-H in C#CCC(Cl)CO 399.2, Br-Br in BrBr 192.5
Formed: C-Br in C#CCC(Cl)C(O)Br 283.8, H-Br in Br 364.7
ΔH = 591.7 - 648.5 = -56.8 kJ/mol